## Enthalpies of isomers, computed (gas phase, 298.15 K, ±1.7 kJ/mol)

### C12H21NO5SSi

isomer: ΔH relative to the lowest isomer listed (kJ/mol)
C[Si](C)(CC(=O)O[C@@H]1C[C@@H]2O[C@@]21S(C)(=O)=O)[C@H]1CCN1: 0.0
C[Si](C)(CC(=O)O[C@@H]1C[C@H]2O[C@@]12S(C)(=O)=O)[C@@H]1CCN1: 2.6
C[Si](C)(CC(=O)O[C@@H]1C[C@@H]2O[C@@]21S(C)(=O)=O)[C@@H]1CCN1: 2.9

### C8H7NO3

COC(=O)c1ccc(C=O)nc1: 0.0
O=[N+]([O-])CC=C=Cc1ccco1: 458.9